**Reaction thermochemistry (computed, isolated molecules, 298.15 K, ±0.03 eV)**

reaction	ΔH (eV)
NNC(S)C(=O)O + CN (methylamine) → CNC(=O)C(S)NN + O (water)	-0.424
NNC(S)C(=O)O + CO (methanol) → COC(=O)C(S)NN + O (water)	-0.236
O=C(NCc1ccccc1)OCCl + O (water) → NCc1ccccc1 (aminomethylbenzene) + O=C(O)OCCl	0.442
O=C(NCc1ccccc1)OCCl + C (methane) → CNC(=O)OCCl + Cc1ccccc1 (toluene)	0.235
CC(=O)NCC(=O)CP(=O)(O)O + [H][H] (hydrogen) → CC(=O)NCC(O)CP(=O)(O)O	-0.776
CC(=O)NCC(=O)CP(=O)(O)O + C (methane) → CC(=O)CNC(C)=O + CP(=O)(O)O (methylphosphonic acid)	0.216
COOC=CCC(=O)O + ClCl (chlorine) → COOC=CC(Cl)C(=O)O + Cl (hydrogen chloride)	-1.101
COOC=CCC(=O)O + C=CC=C (1,3-butadiene) → COOC1CC=CCC1CC(=O)O	-1.793
C#Cc1cncc(N)c1 + ClCl (chlorine) → C#Cc1cnc(Cl)c(N)c1 + Cl (hydrogen chloride)	-1.397
C#Cc1cncc(N)c1 + [H][H] (hydrogen) → C=Cc1cncc(N)c1	-1.788
Cc1cc2cccc(C(C)C)c2[nH]1 + O[N+](=O)[O-] (nitric acid) → Cc1cc2c([N+](=O)[O-])ccc(C(C)C)c2[nH]1 + O (water)	-1.435
C=CC([SiH3])S(C)=O + [H][H] (hydrogen) → CCC([SiH3])S(C)=O	-1.278
C=CC([SiH3])S(C)=O + BrBr (bromine) → CS(=O)C([SiH3])C(Br)CBr	-1.191
NCC(CC=O)CCO + C (methane) → CCN (ethylamine) + O=CCCCCO	0.271
NCC(CC=O)CCO + CO (methanol) → COC(O)CC(CN)CCO	-0.327